Electron affinities of radicals (computed, isolated molecules, 298.15 K, ±0.5 kcal/mol)

| radical | anion | electron affinity (kcal/mol) |
| --- | --- | --- |
| [CH2]S(=O)(=O)CN=CCCO | [CH2-]S(=O)(=O)CN=CCCO | 57.5 |
| CS(=O)(=O)[CH]N=CCCO | CS(=O)(=O)[CH-]N=CCCO | 55.1 |
| CS(=O)(=O)CN=CCC[O] | CS(=O)(=O)CN=CCC[O-] | 56.6 |
| COC(=O)[CH]CCCCc1ccccc1 | COC(=O)[CH-]CCCCc1ccccc1 | 41.1 |
| [CH2]S(=O)(=O)c1cccc2ccc(OC)cc12 | [CH2-]S(=O)(=O)c1cccc2ccc(OC)cc12 | 56.9 |
| O=C([N]c1cccnc1)C1CCC2CCCC2C1 | O=C([N-]c1cccnc1)C1CCC2CCCC2C1 | 69.1 |
| O=C(Nc1cccnc1)[C]1CCC2CCCC2C1 | O=C(Nc1cccnc1)[C-]1CCC2CCCC2C1 | 42.6 |
| C[CH]C(=O)CSC | C[CH-]C(=O)CSC | 42.2 |
| CCC(=O)[CH]SC | CCC(=O)[CH-]SC | 42.1 |
| [CH2]S(=O)C1CC1F | [CH2-]S(=O)C1CC1F | 46.7 |
| CS(=O)[C]1CC1F | CS(=O)[C-]1CC1F | 54.2 |
| CC[CH]C(=O)OC(C)CS(C)(=O)=O | CC[CH-]C(=O)OC(C)CS(C)(=O)=O | 50.6 |
| CCCC(=O)OC(C)[CH]S(C)(=O)=O | CCCC(=O)OC(C)[CH-]S(C)(=O)=O | 58.0 |
| [CH2]S(=O)(=O)CC(C)OC(=O)CCC | [CH2-]S(=O)(=O)CC(C)OC(=O)CCC | 54.3 |
| N#C[CH]c1cc[nH]n1 | N#C[CH-]c1cc[nH]n1 | 39.1 |
| N#CCC1=N[N]C=C1 | N#CCc1cc[n-]n1 | 77.3 |
| C=CC[N]C(=O)CS(C)(=O)=O | C=CC[N-]C(=O)CS(C)(=O)=O | 79.3 |
| C=CCNC(=O)[CH]S(C)(=O)=O | C=CCNC(=O)[CH-]S(C)(=O)=O | 71.4 |
| [CH2]S(=O)(=O)CC(=O)NCC=C | C=CCNC(=O)CS([CH2-])(=O)=O | 62.0 |